Calculated weakest bonds (gas phase, 298.15 K, ±2 kJ/mol):

| molecule | weakest bond | bond dissociation enthalpy (kJ/mol) |
| --- | --- | --- |
| CN(CC(F)(F)F)[N+](=O)[O-] | N-N | 187.6 |
| C#CCC(=O)OOC(C)=O | O-O | 145.0 |
| COOC | O-O | 159.7 |